Electron affinities of radicals, calculated (gas phase, 298.15 K, ±0.02 eV)

radical: anion; electron affinity (eV)
N#C[CH]C=CC(=O)CN: N#C[CH-]C=CC(=O)CN; 2.736
N#CCC=CC(=O)[CH]N: N#CCC=CC(=O)[CH-]N; 1.720
N#CCC=CC(=O)C[NH]: N#CCC=CC(=O)C[NH-]; 1.750
[NH]CC(=O)C=CCBr: [NH-]CC(=O)C=CCBr; 1.805
N[CH]C(=O)C=CCBr: N[CH-]C(=O)C=CCBr; 1.645
[NH]CC(=O)C=CCC=O: [NH-]CC(=O)C=CCC=O; 1.706
N[CH]C(=O)C=CCC=O: N[CH-]C(=O)C=CCC=O; 1.717
NCC(=O)C=C[CH]C=O: NCC(=O)C=C[CH-]C=O; 2.779
[NH]CC(=O)C=CCCO: [NH-]CC(=O)C=CCCO; 1.663
N[CH]C(=O)C=CCCO: N[CH-]C(=O)C=CCCO; 1.841
NCC(=O)C=CCC[O]: NCC(=O)C=CCC[O-]; 2.418
[NH]CC(=O)C=CCS: [NH-]CC(=O)C=CCS; 1.671
N[CH]C(=O)C=CCS: N[CH-]C(=O)C=CCS; 1.497
NCC(=O)C=CC[S]: NCC(=O)C=CC[S-]; 2.635
NC[CH]C(=O)C=CCN: NCC=CC(=O)[CH-]CN; 2.148
[NH]CCC(=O)C=CCN: [NH-]CCC(=O)C=CCN; 1.318
NCC=CC(=O)[CH]F: NCC=CC(=O)[CH-]F; 2.009
N[CH]C(=O)C=CCN: N[CH-]C(=O)C=CCN; 1.463
[NH]CC(=O)C=CCN: [NH-]CC(=O)C=CCN; 1.504